## Computed bond dissociation enthalpies (isolated molecules, 298.15 K, from a machine-learned potential, ±2 kJ/mol)

### Cc1ccncc1CO

| bond | radicals formed | bond dissociation enthalpy (kJ/mol) |
| --- | --- | --- |
| C-H | Cc1[c]cncc1CO + [H] (hydrogen atom) | 473.0 |
| C-H | Cc1c[c]ncc1CO + [H] (hydrogen atom) | 449.0 |
| C-H | Cc1ccn[c]c1CO + [H] (hydrogen atom) | 447.9 |
| O-H | Cc1ccncc1C[O] + [H] (hydrogen atom) | 443.5 |
| C-C | [CH3] (methyl radical) + OCc1[c]ccnc1 | 436.2 |
| C-C | Cc1[c]cncc1 + [CH2]O | 417.5 |
| C-H | [CH2]c1ccncc1CO + [H] (hydrogen atom) | 380.2 |
| C-H | Cc1ccncc1[CH]O + [H] (hydrogen atom) | 351.2 |
| C-O | [CH2]c1cnccc1C + [OH] (hydroxyl radical) | 340.4 |

### CC(=O)C(=O)CCl

| bond | radicals formed | bond dissociation enthalpy (kJ/mol) |
| --- | --- | --- |
| C-H | [CH2]C(=O)C(=O)CCl + [H] (hydrogen atom) | 398.0 |
| C-H | CC(=O)C(=O)[CH]Cl + [H] (hydrogen atom) | 367.8 |
| C-C | [CH3] (methyl radical) + O=[C]C(=O)CCl | 349.0 |
| C-C | CC(=O)[C]=O + [CH2]Cl | 329.5 |
| C-Cl | [CH2]C(=O)C(C)=O + [Cl] (chlorine atom) | 307.3 |
| C-C | C[C]=O (acetyl radical) + O=[C]CCl | 303.4 |

### CC(C)c1cc(CC(=O)O)n[nH]1

| bond | radicals formed | bond dissociation enthalpy (kJ/mol) |
| --- | --- | --- |
| C-H | CC(C)c1[c]c(CC(=O)O)n[nH]1 + [H] (hydrogen atom) | 506.4 |
| C-O | CC(C)c1cc(C[C]=O)n[nH]1 + [OH] (hydroxyl radical) | 458.3 |
| O-H | CC(C)c1cc(CC([O])=O)n[nH]1 + [H] (hydrogen atom) | 457.8 |
| C-C | C[CH]C (isopropyl radical) + O=C(O)Cc1c[c][nH]n1 | 457.1 |
| C-C | CC(C)c1c[c]n[nH]1 + [CH2]C(=O)O | 437.5 |
| N-H | CC(C)C1=CC(CC(=O)O)=N[N]1 + [H] (hydrogen atom) | 432.9 |
| C-H | [CH2]C(C)c1cc(CC(=O)O)n[nH]1 + [H] (hydrogen atom) | 426.4 |
| C-H | C[C](C)c1cc(CC(=O)O)n[nH]1 + [H] (hydrogen atom) | 358.7 |
| C-H | CC(C)c1cc([CH]C(=O)O)n[nH]1 + [H] (hydrogen atom) | 357.6 |
| C-C | [CH2]c1cc(C(C)C)[nH]n1 + O=[C]O | 346.1 |
| C-C | [CH3] (methyl radical) + C[CH]c1cc(CC(=O)O)n[nH]1 | 322.3 |

### CC(=O)OCC(N)CCC(C)(C)C

| bond | radicals formed | bond dissociation enthalpy (kJ/mol) |
| --- | --- | --- |
| C-H | [CH2]C(C)(C)CCC(N)COC(C)=O + [H] (hydrogen atom) | 426.5 |
| N-H | CC(=O)OCC([NH])CCC(C)(C)C + [H] (hydrogen atom) | 423.5 |
| C-O | C[C]=O (acetyl radical) + CC(C)(C)CCC(N)C[O] | 415.5 |
| C-H | CC(=O)O[CH]C(N)CCC(C)(C)C + [H] (hydrogen atom) | 414.9 |
| C-H | CC(=O)OCC(N)C[CH]C(C)(C)C + [H] (hydrogen atom) | 414.2 |
| C-H | CC(=O)OCC(N)[CH]CC(C)(C)C + [H] (hydrogen atom) | 411.9 |
| C-H | [CH2]C(=O)OCC(N)CCC(C)(C)C + [H] (hydrogen atom) | 411.9 |
| C-C | [CH3] (methyl radical) + CC(C)(C)CCC(N)CO[C]=O | 392.4 |
| C-O | CC([O])=O + [CH2]C(N)CCC(C)(C)C | 377.0 |
| C-C | [CH2]C(N)COC(C)=O + [CH2]C(C)(C)C | 373.8 |
| C-H | CC(=O)OC[C](N)CCC(C)(C)C + [H] (hydrogen atom) | 372.5 |
| C-C | C[C](C)CCC(N)COC(C)=O + [CH3] (methyl radical) | 365.4 |
| C-N | CC(=O)OC[CH]CCC(C)(C)C + [NH2] (amino radical) | 362.5 |
| C-C | [CH2]CC(N)COC(C)=O + C[C](C)C (tert-butyl radical) | 358.0 |
| C-C | [CH2]OC(C)=O + CC(C)(C)CC[CH]N | 349.7 |
| C-C | CC(=O)OC[CH]N + [CH2]CC(C)(C)C | 332.3 |